# Enthalpies of homolysis, computed (gas phase, 298.15 K, ±2 kJ/mol)

## CNc1c(C)cc(C=O)c(P(C)C)c1S(=O)(=O)C1CCNC1

bond: radicals formed, enthalpy of homolysis (kJ/mol)
- C-H: CNc1c(C)[c]c(C=O)c(P(C)C)c1S(=O)(=O)C1CCNC1 + [H], 472.8
- C-H: CNc1c(C)cc(C=O)c(P(C)C)c1S(=O)(=O)C1[CH]CNC1 + [H], 411.0
- C-N: C[NH] + Cc1[c]c(S(=O)(=O)C2CCNC2)c(P(C)C)c(C=O)c1, 409.9
- C-C: CNc1[c]cc(C=O)c(P(C)C)c1S(=O)(=O)C1CCNC1 + [CH3], 405.9
- N-H: C[N]c1c(C)cc(C=O)c(P(C)C)c1S(=O)(=O)C1CCNC1 + [H], 402.5
- C-H: CNc1c(C)cc(C=O)c(P(C)C)c1S(=O)(=O)[C]1CCNC1 + [H], 400.7
- C-H: [CH2]P(C)c1c(C=O)cc(C)c(NC)c1S(=O)(=O)C1CCNC1 + [H], 388.2
- C-H: CNc1c(C)cc(C=O)c(P(C)C)c1S(=O)(=O)C1C[CH]NC1 + [H], 386.4
- N-H: CNc1c(C)cc(C=O)c(P(C)C)c1S(=O)(=O)C1CC[N]C1 + [H], 383.0
- C-H: [CH2]Nc1c(C)cc(C=O)c(P(C)C)c1S(=O)(=O)C1CCNC1 + [H], 380.0
- C-C: CNc1c(C)c[c]c(P(C)C)c1S(=O)(=O)C1CCNC1 + [CH]=O, 378.4
- C-H: [CH2]c1cc(C=O)c(P(C)C)c(S(=O)(=O)C2CCNC2)c1NC + [H], 371.3
- C-H: CNc1c(C)cc(C=O)c(P(C)C)c1S(=O)(=O)C1[CH]NCC1 + [H], 367.3
- C-H: CNc1c(C)cc([C]=O)c(P(C)C)c1S(=O)(=O)C1CCNC1 + [H], 366.5
- C-P: CNc1c(S(=O)(=O)C2CCNC2)[c]c(C=O)cc1C + C[P]C, 317.3
- C-N: [CH3] + Cc1cc(C=O)c(P(C)C)c(S(=O)(=O)C2CCNC2)c1[NH], 300.3
- C-P: CNc1c(C)cc(C=O)c([P]C)c1S(=O)(=O)C1CCNC1 + [CH3], 278.9
- C-S: CNc1[c]c(P(C)C)c(C=O)cc1C + O=[S](=O)C1CCNC1, 278.8
- C-S: CNc1c(C)cc(C=O)c(P(C)C)c1[S](=O)=O + [CH]1CCNC1, 275.6

## NC(=O)c1cc(N)no1

- C-H: NC(=O)c1[c]c(N)no1 + [H], 512.4
- N-H: [NH]C(=O)c1cc(N)no1 + [H], 482.8
- C-N: NC(=O)c1c[c]no1 + [NH2], 464.0
- C-C: N[C]=O + Nc1c[c]on1, 447.6
- C-N: [NH2] + Nc1cc([C]=O)on1, 431.5
- N-H: [NH]c1cc(C(N)=O)on1 + [H], 401.0

## COC(C)(O)C1CCC1

- O-H: COC(C)([O])C1CCC1 + [H], 444.2
- C-H: [CH2]C(O)(OC)C1CCC1 + [H], 432.4
- C-H: COC(C)(O)C1[CH]CC1 + [H], 420.0
- C-H: COC(C)(O)C1C[CH]C1 + [H], 418.8
- C-O: CO[C](C)C1CCC1 + [OH], 417.6
- C-H: COC(C)(O)[C]1CCC1 + [H], 415.9
- C-H: [CH2]OC(C)(O)C1CCC1 + [H], 402.4
- C-C: CO[C](O)C1CCC1 + [CH3], 374.7
- C-O: C[O] + C[C](O)C1CCC1, 374.7
- C-C: CO[C](C)O + [CH]1CCC1, 371.6
- C-O: [CH3] + CC([O])(O)C1CCC1, 345.0

## CC(C)CNC(=O)NC[N+](=O)[O-]

- N-H: CC(C)CNC(=O)[N]C[N+](=O)[O-] + [H], 447.6
- N-H: CC(C)C[N]C(=O)NC[N+](=O)[O-] + [H], 435.0
- C-H: [CH2]C(C)CNC(=O)NC[N+](=O)[O-] + [H], 426.0
- C-N: CC(C)C[NH] + O=[C]NC[N+](=O)[O-], 412.3
- C-H: C[C](C)CNC(=O)NC[N+](=O)[O-] + [H], 407.0
- C-H: CC(C)[CH]NC(=O)NC[N+](=O)[O-] + [H], 398.2
- C-N: CC(C)CN[C]=O + [NH]C[N+](=O)[O-], 397.4
- C-N: [CH2]C(C)C + [NH]C(=O)NC[N+](=O)[O-], 395.5
- C-N: CC(C)CNC([NH])=O + [CH2][N+](=O)[O-], 389.0
- C-C: [CH3] + C[CH]CNC(=O)NC[N+](=O)[O-], 372.3
- C-H: CC(C)CNC(=O)N[CH][N+](=O)[O-] + [H], 365.2
- C-C: C[CH]C + [CH2]NC(=O)NC[N+](=O)[O-], 349.6
- C-N: [CH2]NC(=O)NCC(C)C + O=[N+][O-], 242.1